Proton affinities, computed (isolated molecules, 298.15 K, ±0.5 kcal/mol)

CC(C)c1cccnn1

ion formed: atom | proton affinity (kcal/mol)
CC(C)c1cccn[nH+]1: N | 226.1
CC(C)c1ccc[nH+]n1: N | 224.2

CCc1ccc(C)nn1

CCc1ccc(C)n[nH+]1: N | 229.4
CCc1ccc(C)[nH+]n1: N | 228.3

CCc1ccc(F)nn1

CCc1ccc(F)n[nH+]1: N | 218.6
CCc1ccc(F)[nH+]n1: N | 214.2

CCc1ccc(N)nn1

CCc1ccc(N)n[nH+]1: N | 232.4
CCc1ccc(N)[nH+]n1: N | 230.3
CCc1ccc([NH3+])nn1: N | 204.7